**Heart of single atoms of Br and K, K11Br9, computed**

Start (Å):
Br (0.06, 3.48, 0.07); K (1.46, 6.38, -0.07); K (4.32, 8.07, -0.04); Br (7.61, 7.92, -0.04); K (10.06, 5.74, -0.03); Br (11.01, 2.56, 0.00); Br (9.87, -0.46, -0.02); K (7.91, -3.09, 0.00); K (5.36, -5.42, -0.02); K (2.73, -7.73, 0.07); K (0.70, -10.17, 0.01); K (-2.82, -7.68, 0.05); Br (-5.33, -5.40, -0.08); Br (-7.84, -3.16, 0.05); Br (-9.93, -0.56, -0.01); Br (-10.88, 2.54, -0.04); K (-10.11, 5.75, 0.01); K (-7.58, 7.93, 0.01); Br (-4.27, 8.05, -0.08); K (-1.50, 6.43, 0.02)

Relaxed: K11Br9
Energy released: 519 kcal/mol, ±2%


**House of single atoms of C, C16**

Start (Å):
C -3.02 0.04 0.05
C -1.61 0.09 0.07
C -0.20 0.03 0.01
C 1.21 0.02 0.17
C 2.69 0.01 0.03
C 3.03 0.93 -0.03
C 3.09 2.43 -0.01
C 3.04 3.92 0.05
C 2.12 4.93 -0.08
C 1.10 5.96 -0.07
C 0.09 7.02 0.02
C -0.86 6.30 0.10
C -1.89 5.33 -0.09
C -2.83 4.20 0.06
C -2.95 2.85 -0.00
C -3.00 1.42 0.04

Relaxed: C16
Energy released: 1653 kJ/mol, ±2%


**House of single atoms of K, K16**

Start (Å):
K (-6.68, 0.02, -0.02); K (-3.56, 0.03, 0.15); K (-0.36, -0.01, -0.01); K (2.80, 0.03, -0.04); K (5.79, -0.02, -0.03); K (6.76, 2.24, -0.07); K (6.67, 5.41, -0.05); K (6.67, 8.61, 0.08); K (4.74, 10.84, 0.02); K (2.58, 13.06, -0.14); K (0.33, 15.32, -0.10); K (-1.91, 13.78, -0.17); K (-4.19, 11.48, -0.06); K (-6.27, 9.19, 0.00); K (-6.70, 6.27, 0.01); K (-6.80, 3.08, 0.04)

Relaxed: K16
Energy released: 1147 kJ/mol, ±2%

Relaxed positions (Å):
K (-4.36, 2.19, 0.32); K (-1.67, 4.23, 3.24); K (0.14, 1.51, -0.39); K (2.60, 6.71, 3.25); K (2.32, 2.15, 3.45); K (4.38, 3.99, -0.14); K (1.88, 3.77, -4.11); K (3.90, 7.55, -2.82); K (0.28, 5.91, -0.30); K (1.92, 10.06, 0.16); K (-0.45, 13.03, 2.43); K (-2.32, 10.89, -0.93); K (-1.54, 8.74, 3.04); K (-0.61, 8.03, -3.87); K (-4.00, 6.74, -0.27); K (-2.59, 3.82, -3.46)

Heated to 2200 K, 1.5 ps at each temperature: K15 and K


**Ladder of single atoms of Br and K, K8Br8**

Start (Å):
K -0.03 3.18 0.06
K -0.01 6.45 0.06
K -0.05 9.82 0.02
K -0.03 12.97 0.11
K -0.00 16.22 -0.04
K 0.09 19.45 0.03
Br 6.72 0.03 -0.09
Br 6.90 3.26 -0.04
Br 6.80 6.59 0.12
Br 6.72 9.70 0.02
Br 6.83 12.96 0.01
Br 6.74 16.25 -0.05
Br 6.89 19.46 0.06
K 3.50 3.67 -0.11
Br 3.56 10.20 0.04
K 3.39 16.56 0.04

Relaxed: K8Br8
Energy released: 2082 kJ/mol, ±2%


**Snake of single atoms of O, O12**

Start (Å):
O -0.03 -0.02 -0.04
O 0.67 1.23 -0.06
O 1.75 1.79 0.07
O 2.74 1.07 -0.02
O 3.59 -0.13 0.05
O 4.30 -1.39 0.03
O 5.49 -1.80 -0.03
O 6.31 -0.91 0.12
O 6.99 0.43 -0.01
O 7.96 1.45 -0.11
O 9.17 1.62 -0.04
O 10.11 0.63 0.04

Relaxed: 6 O2
Energy released: 18.8 eV, ±2%

Relaxed positions (Å):
O -1.09 0.32 -0.18
O -1.45 1.48 -0.14
O 1.52 2.60 0.12
O 2.00 1.49 0.08
O 3.58 -1.12 0.20
O 3.33 -2.30 0.10
O 6.43 -3.04 0.04
O 6.69 -1.87 0.12
O 7.92 0.89 -0.11
O 7.87 2.09 -0.22
O 11.06 2.31 -0.06
O 11.18 1.11 0.06


**Spring of single atoms of H and Li, H11Li13**

Start (Å):
H 1.91 1.52 0.41
Li 0.62 2.38 0.62
Li -0.85 2.29 0.96
Li -2.01 1.22 1.31
Li -2.43 -0.23 1.72
H -1.75 -1.65 1.86
H -0.55 -2.44 2.27
H 1.03 -2.16 2.59
H 2.00 -1.06 2.84
Li 2.42 0.36 3.30
H 1.67 1.79 3.67
Li 0.38 2.39 3.84
Li -1.26 2.10 4.30
H -2.18 0.87 4.54
Li -2.32 -0.67 4.93
Li -1.46 -2.01 5.15
H -0.02 -2.45 5.58
Li 1.39 -1.93 5.82
Li 2.30 -0.64 6.18
H 2.24 0.77 6.64
Li 1.32 2.09 6.87
Li -0.12 2.40 7.19
H -1.51 1.85 7.52
H -2.50 0.57 7.83

Relaxed: H7Li13 and 2 H2 (hydrogen)
Energy released: 2789 kJ/mol, ±2%

Relaxed positions (Å):
H (1.41, 0.74, 2.29); Li (-0.33, 0.66, 1.87); Li (-1.23, 3.64, 1.38); Li (-3.06, 1.09, 2.23); Li (-2.12, -1.69, 2.96); H (-2.30, -1.52, 4.75); H (2.05, -2.42, 1.74); H (2.65, -2.58, 2.15); H (3.18, -0.07, 4.22); Li (2.90, 1.28, 3.08); H (2.44, 2.67, 4.05); Li (0.71, 2.56, 3.55); Li (-2.08, 2.50, 4.16); H (-3.56, 1.48, 3.92); Li (-2.94, 0.14, 4.93); Li (-0.58, -0.93, 4.93); H (1.02, -1.64, 4.79); Li (1.63, -0.92, 3.26); Li (2.21, -0.60, 5.63); H (1.74, 0.85, 6.72); Li (2.62, 1.95, 5.63); Li (-0.01, 1.36, 6.52); H (-4.03, -0.27, 6.76); H (-4.02, -0.93, 6.41)

Heated to 2200 K, 1.5 ps at each temperature: H6Li6, HLi3, 2 H2 and 2 Li2